Bond lengths and angles (calculated, isolated molecules, atoms numbered as in the SMILES, hydrogens last)

CC[C@]1(C)[C@H](C#N)[C@@H](NC(C)=O)CS[C@@]1(O)N(C)CO

| bond | length (Å) |
| --- | --- |
| C1-C2 | 1.525 |
| C2-C3 | 1.545 |
| C3-C4 | 1.532 |
| C3-C5 | 1.556 |
| C5-C6 | 1.468 |
| C6#N7 | 1.157 |
| C5-C8 | 1.536 |
| C8-N9 | 1.453 |
| N9-C10 | 1.365 |
| C10-C11 | 1.507 |
| C10=O12 | 1.218 |
| C8-C13 | 1.522 |
| C13-S14 | 1.799 |
| S14-C15 | 1.856 |
| C15-O16 | 1.407 |
| C15-N17 | 1.468 |
| N17-C18 | 1.477 |
| N17-C19 | 1.448 |
| C19-O20 | 1.425 |
| C15-C3 | 1.571 |
| C1-H21 | 1.089 |
| C1-H22 | 1.088 |
| C1-H23 | 1.089 |
| C2-H24 | 1.090 |
| C2-H25 | 1.088 |
| C4-H26 | 1.089 |
| C4-H27 | 1.088 |
| C4-H28 | 1.088 |
| C5-H29 | 1.096 |
| C8-H30 | 1.091 |
| N9-H31 | 1.006 |
| C11-H32 | 1.087 |
| C11-H33 | 1.088 |
| C11-H34 | 1.088 |
| C13-H35 | 1.091 |
| C13-H36 | 1.088 |
| O16-H37 | 0.965 |
| C18-H38 | 1.078 |
| C18-H39 | 1.092 |
| C18-H40 | 1.089 |
| C19-H41 | 1.087 |
| C19-H42 | 1.085 |
| O20-H43 | 0.963 |

| angle | value (degrees) |
| --- | --- |
| C1-C2-C3 | 116.5 |
| C2-C3-C4 | 107.8 |
| C2-C3-C5 | 114.0 |
| C2-C3-C15 | 109.1 |
| C4-C3-C5 | 107.4 |
| C4-C3-C15 | 111.5 |
| C5-C3-C15 | 107.0 |
| C3-C5-C6 | 112.3 |
| C3-C5-C8 | 115.1 |
| C6-C5-C8 | 110.1 |
| C5-C6-N7 | 175.5 |
| C5-C8-N9 | 110.1 |
| C5-C8-C13 | 109.3 |
| N9-C8-C13 | 109.6 |

COC(=O)c1ccc(C(N)=O)cc1

| bond | length (Å) |
| --- | --- |
| C1-O2 | 1.432 |
| O2-C3 | 1.340 |
| C3=O4 | 1.206 |
| C3-C5 | 1.488 |
| C5:C6 | 1.395 |
| C6:C7 | 1.387 |
| C7:C8 | 1.393 |
| C8-C9 | 1.498 |
| C9-N10 | 1.364 |
| C9=O11 | 1.216 |
| C8:C12 | 1.395 |
| C12:C13 | 1.387 |
| C13:C5 | 1.393 |
| C1-H14 | 1.083 |
| C1-H15 | 1.087 |
| C1-H16 | 1.087 |
| C6-H17 | 1.079 |
| C7-H18 | 1.080 |
| N10-H19 | 1.004 |
| N10-H20 | 1.002 |
| C12-H21 | 1.081 |
| C13-H22 | 1.080 |

| angle | value (degrees) |
| --- | --- |
| C1-O2-C3 | 114.3 |
| O2-C3-O4 | 123.4 |
| O2-C3-C5 | 112.4 |
| O4-C3-C5 | 124.1 |
| C3-C5-C6 | 122.2 |
| C3-C5-C13 | 117.7 |
| C6-C5-C13 | 120.1 |
| C5-C6-C7 | 119.8 |
| C6-C7-C8 | 120.3 |
| C7-C8-C9 | 117.4 |
| C7-C8-C12 | 119.7 |
| C9-C8-C12 | 122.9 |
| C8-C9-N10 | 116.1 |
| C8-C9-O11 | 121.7 |

CP(C)[C@]12CCC[C@H]1CNC2

| bond | length (Å) |
| --- | --- |
| C1-P2 | 1.838 |
| P2-C3 | 1.840 |
| P2-C4 | 1.852 |
| C4-C5 | 1.544 |
| C5-C6 | 1.528 |
| C6-C7 | 1.528 |
| C7-C8 | 1.531 |
| C8-C9 | 1.540 |
| C9-N10 | 1.462 |
| N10-C11 | 1.461 |
| C8-C4 | 1.564 |
| C11-C4 | 1.549 |
| C1-H12 | 1.090 |
| C1-H13 | 1.089 |
| C1-H14 | 1.091 |
| C3-H15 | 1.092 |
| C3-H16 | 1.090 |
| C3-H17 | 1.090 |
| C5-H18 | 1.094 |
| C5-H19 | 1.091 |
| C6-H20 | 1.092 |
| C6-H21 | 1.089 |
| C7-H22 | 1.091 |
| C7-H23 | 1.091 |
| C8-H24 | 1.093 |
| C9-H25 | 1.089 |
| C9-H26 | 1.094 |
| N10-H27 | 1.013 |
| C11-H28 | 1.090 |
| C11-H29 | 1.094 |

| angle | value (degrees) |
| --- | --- |
| C1-P2-C3 | 98.8 |
| C1-P2-C4 | 101.0 |
| C3-P2-C4 | 102.6 |
| P2-C4-C5 | 109.0 |
| P2-C4-C8 | 110.0 |
| P2-C4-C11 | 116.2 |
| C5-C4-C8 | 105.1 |
| C5-C4-C11 | 112.4 |
| C8-C4-C11 | 103.4 |
| C4-C5-C6 | 104.5 |
| C5-C6-C7 | 102.6 |
| C6-C7-C8 | 103.7 |
| C7-C8-C9 | 113.9 |
| C7-C8-C4 | 105.7 |